Proton affinities of C=C(COC=CF)SC, computed (isolated molecules, 298.15 K, from a machine-learned potential, ±0.5 kcal/mol)

ion formed: atom; proton affinity (kcal/mol)
C=C(COC=CF)[SH+]C: S; 201.4
C=C(C[OH+]C=CF)SC: O; 193.5